Computed reaction enthalpies from bond strengths (isolated molecules, 298.15 K, bond dissociation enthalpies in kJ/mol, ±2 kJ/mol)

C#CCC#CCN + S (hydrogen sulfide) → C#CCC#CCS + N (ammonia): ΔH -18 kJ/mol
  broken: C-N in C#CCC#CCN 309, S-H in S (hydrogen sulfide) 380
  formed: C-S in C#CCC#CCS 258, N-H in N (ammonia) 449

CC(=O)CC(Br)CCCO + OO (hydrogen peroxide) → OCO + CC(=O)CC(Br)CCO: ΔH -240 kJ/mol
  broken: C-C in CC(=O)CC(Br)CCCO 363, O-O in OO (hydrogen peroxide) 210
  formed: C-O in OCO 413, C-O in CC(=O)CC(Br)CCO 400